**Proton affinities (calculated, isolated molecules, 298.15 K, ±0.03 eV)**

O=C(O)c1cccc(C(=O)NCC(F)(F)F)c1:

{"ion_formed": "O=C(O)c1cccc(C(=[OH+])NCC(F)(F)F)c1", "atom": "O", "proton_affinity_ev": 8.986}
{"ion_formed": "O=C(NCC(F)(F)F)c1cccc(C(O)=[OH+])c1", "atom": "O", "proton_affinity_ev": 8.448}

O=C(O)c1cccc(C(=O)NCF)c1:

{"ion_formed": "O=C(O)c1cccc(C(=[OH+])NCF)c1", "atom": "O", "proton_affinity_ev": 8.955}
{"ion_formed": "O=C(NCF)c1cccc(C(O)=[OH+])c1", "atom": "O", "proton_affinity_ev": 8.450}

O=C(O)c1cccc(C(=O)NC[N+](=O)[O-])c1:

{"ion_formed": "O=C(O)c1cccc(C(=[OH+])NC[N+](=O)[O-])c1", "atom": "O", "proton_affinity_ev": 8.762}
{"ion_formed": "O=C(NC[N+](=O)[O-])c1cccc(C(O)=[OH+])c1", "atom": "O", "proton_affinity_ev": 8.478}
{"ion_formed": "O=C([OH2+])c1cccc(C(=O)NC[N+](=O)[O-])c1", "atom": "O", "proton_affinity_ev": 7.755}

O=CCNC(=O)c1cccc(-c2ccccc2)c1:

{"ion_formed": "O=CCNC(=[OH+])c1cccc(-c2ccccc2)c1", "atom": "O", "proton_affinity_ev": 9.428}

O=CCNC(=O)c1cccc(Br)c1:

{"ion_formed": "O=CCNC(=[OH+])c1cccc(Br)c1", "atom": "O", "proton_affinity_ev": 9.212}

O=CCNC(=O)c1cccc(C(=O)O)c1:

{"ion_formed": "O=CCNC(=[OH+])c1cccc(C(=O)O)c1", "atom": "O", "proton_affinity_ev": 9.231}
{"ion_formed": "O=CCNC(=O)c1cccc(C(O)=[OH+])c1", "atom": "O", "proton_affinity_ev": 8.562}
{"ion_formed": "O=CCNC(=O)c1cccc(C(=O)[OH2+])c1", "atom": "O", "proton_affinity_ev": 7.778}

O=CCNC(=O)c1cccc(C2CC2)c1:

{"ion_formed": "O=CCNC(=[OH+])c1cccc(C2CC2)c1", "atom": "O", "proton_affinity_ev": 9.388}

O=CCNC(=O)c1cccc(Cl)c1:

{"ion_formed": "O=CCNC(=[OH+])c1cccc(Cl)c1", "atom": "O", "proton_affinity_ev": 9.206}

O=CCNC(=O)c1cccc(F)c1:

{"ion_formed": "O=CCNC(=[OH+])c1cccc(F)c1", "atom": "O", "proton_affinity_ev": 9.191}

O=CCNC(=O)c1cccc(O)c1:

{"ion_formed": "O=CCNC(=[OH+])c1cccc(O)c1", "atom": "O", "proton_affinity_ev": 9.358}
{"ion_formed": "O=CCNC(=O)c1cccc([OH2+])c1", "atom": "O", "proton_affinity_ev": 7.662}

O=CCNC(=O)c1cccc(S)c1:

{"ion_formed": "O=CCNC(=[OH+])c1cccc(S)c1", "atom": "O", "proton_affinity_ev": 9.310}
{"ion_formed": "O=CCNC(=O)c1cccc([SH2+])c1", "atom": "S", "proton_affinity_ev": 8.186}

O=CCNC(=O)c1cccc([N+](=O)[O-])c1:

{"ion_formed": "O=CCNC(=[OH+])c1cccc([N+](=O)[O-])c1", "atom": "O", "proton_affinity_ev": 8.984}